Calculated forces (±0.009 eV/Å), one bond to hydrogen stretched or pressed. Atoms in the order of the SMILES, hydrogens last

molecule            bond    relaxed length (Å)  length (Å)  force on H, away from its neighbour (eV/Å)  energy above the relaxed shape (eV)
C#CCC[C@H](O)C(F)F  C4–H13  1.091               1.419       -4.416                                      0.982